Computed positions (Å) and forces (eV/Å, ±0.009), one bond to hydrogen stretched or pressed. Atoms in the order of the SMILES, hydrogens last

| molecule | bond | relaxed length (Å) | length (Å) | force on H, away from its neighbour (eV/Å) | energy above the relaxed shape (eV) |
| --- | --- | --- | --- | --- | --- |
| FC(F)/N=C/C=C\OC(F)(F)F | C2–H13 | 1.088 | 1.306 | -3.974 | 0.532 |

FC(F)/N=C/C=C\OC(F)(F)F

16
positions, forces
F 2.892 2.380 -2.072 -0.309 -0.054 -0.131
C 1.598 2.003 -2.117 -1.074 0.397 -3.129
F 0.914 2.887 -1.339 0.091 -0.122 -0.245
N 1.509 0.653 -1.688 0.013 0.150 -0.238
C 0.665 0.366 -0.774 -0.029 0.008 0.008
C 0.545 -1.008 -0.321 0.008 0.005 0.025
C -0.310 -1.401 0.624 -0.006 0.017 0.000
O -1.151 -0.490 1.225 0.021 0.022 -0.028
C -1.968 -0.987 2.182 -0.003 -0.031 0.021
F -2.775 -1.931 1.702 -0.008 0.000 -0.004
F -2.694 0.003 2.646 -0.004 0.011 -0.002
F -1.281 -1.530 3.185 0.001 0.000 0.007
H 1.163 2.127 -3.342 1.321 -0.396 3.727
H 0.028 1.116 -0.313 -0.027 0.006 0.000
H 1.189 -1.748 -0.770 0.003 -0.002 -0.008
H -0.396 -2.421 0.966 0.002 -0.013 -0.003